Bond dissociation enthalpy by substituent (computed, isolated molecules, 298.15 K, from a machine-learned potential, ±2 kJ/mol)

substituent   molecule                      product                             bond dissociation enthalpy (kJ/mol)
nitro         CC(=O)OC(C[N+](=O)[O-])C1CC1  CC([O])=O + O=[N+]([O-])C[CH]C1CC1  362.8
chloromethyl  CC(=O)OC(CCCl)C1CC1           CC([O])=O + ClCC[CH]C1CC1           372.1
cyano         CC(=O)OC(CC#N)C1CC1           CC([O])=O + N#CC[CH]C1CC1           371.7
H             CC(=O)OC(C)C1CC1              CC([O])=O + C[CH]C1CC1              371.5
cyclobutyl    CC(=O)OC(CC1CCC1)C1CC1        CC([O])=O + [CH](CC1CCC1)C1CC1      372.4

substituent        molecule                product                      bond dissociation enthalpy (kJ/mol)
acetamido          COC(S)(CNC(C)=O)OC      C[O] + CO[C](S)CNC(C)=O      355.5
dimethylphosphino  COC(S)(CP(C)C)OC        C[O] + CO[C](S)CP(C)C        351.2
vinyl              C=CCC(S)(OC)OC          C=CC[C](S)OC + C[O]          355.0
4-fluorophenyl     COC(S)(Cc1ccc(F)cc1)OC  C[O] + CO[C](S)Cc1ccc(F)cc1  354.6
acetoxy            COC(S)(COC(C)=O)OC      C[O] + CO[C](S)COC(C)=O      349.1

substituent      molecule             product                      bond dissociation enthalpy (kJ/mol)
carbamoyl        NC(=O)C(Br)CO        NC(=O)[C](Br)CO + [H]        390.4
ethyl            CCC(Br)CO            CC[C](Br)CO + [H]            413.2
4-methoxyphenyl  COc1ccc(C(Br)CO)cc1  COc1ccc([C](Br)CO)cc1 + [H]  376.2
formyl           O=CC(Br)CO           O=C[C](Br)CO + [H]           375.8
tert-butyl       CC(C)(C)C(Br)CO      CC(C)(C)[C](Br)CO + [H]      409.1